Deprotonation enthalpies of C=Cc1ccnc(CN)n1 (calculated, gas phase, 298.15 K, from a machine-learned potential, ±0.5 kcal/mol):

ion formed,atom,deprotonation enthalpy (kcal/mol)
C=Cc1ccnc(C[NH-])n1,N,389.6